Isomers, computed (gas phase, 298.15 K)

C7H8N2O2 (±2 kJ/mol):

isomer              enthalpy above the lowest of these (kJ/mol)
CC(=O)Nc1cc(O)ccn1  0
CC(=O)Oc1ccnc(N)c1  25
COC(=O)c1cc(N)ccn1  48

C7H13NOS (±1.9 kJ/mol):

isomer                          enthalpy above the lowest of these (kJ/mol)
NC[C@@H]1C[C@H](S)CCC1=O        0
O[C@@]12CC[C@@H](S)[C@@H]1CCN2  4
C=C[C@@H](CO)S/C=C\CN           162

C9H13FN2O5 (±1.1 kJ/mol):

isomer                                             enthalpy above the lowest of these (kJ/mol)
C[C@@H](O[C@H]1[C@H](C#N)OCO[C@@H]1CO)/C(F)=N\O    0
C[C@@H](O[C@@H]1[C@@H](C#N)OCO[C@@H]1CO)/C(F)=N/O  2
C[C@@H](O[C@@H]1[C@H](CO)OCO[C@@H]1C#N)/C(F)=N\O   8
C[C@@H](O[C@@H]1[C@H](C#N)OCO[C@@H]1CO)/C(F)=N\O   18

C13H20N4O (±1.2 kJ/mol):

isomer                                         enthalpy above the lowest of these (kJ/mol)
O=CN1CCC[C@@H]2[C@H](Cc3ncn[nH]3)CCC[C@@H]21   0
O=CN1CCC[C@@H]2[C@@H](Cc3ncn[nH]3)CCC[C@H]21   0
O=CN1CCC[C@@H]2[C@@H](Cc3ncn[nH]3)CCC[C@@H]21  2
O=CN1CCC[C@@H]2[C@H](Cc3ncn[nH]3)CCC[C@H]21    3

C15H24N2O (±1.2 kJ/mol):

isomer                                   enthalpy above the lowest of these (kJ/mol)
c1onnc1CC[C@@H]1CCC[C@@H]2CCC[C@@H]2CC1  0
c1onnc1CC[C@@H]1CCC[C@@H]2CCC[C@H]2CC1   1
c1onnc1CC[C@@H]1CCC[C@H]2CCC[C@@H]2CC1   2
c1onnc1CC[C@@H]1CCC[C@H]2CCC[C@H]2CC1    15

C9H13BN4O8 (±1.3 kJ/mol):

isomer                                            enthalpy above the lowest of these (kJ/mol)
CO[C@@]1(C(N)=O)CO[C@](C)(C(=O)Oc2nncn2B(O)O)O1   0
CO[C@@]1(C(N)=O)CO[C@@](C)(C(=O)Oc2nncn2B(O)O)O1  21

C6H10N4O2S2 (±3 kJ/mol):

isomer                         enthalpy above the lowest of these (kJ/mol)
CNc1ncnc(S(=O)(=O)CSC)n1       0
O=S(=O)(N[C@@H]1CCCN1)c1ncns1  30
CN1CCC[C@@H]1S(=O)(=O)c1nnsn1  154
CO[C@@](N)(/C=N/O)CSc1ncsn1    172
CC/C(CSc1nnc(NO)s1)=N/O        329

C9H17BF2O2 (±1 kJ/mol):

isomer                            enthalpy above the lowest of these (kJ/mol)
CC(C)OB(O)[C@@H]1CCC[C@H]1C(F)F   0
CC(C)OB(O)[C@@H]1CCC[C@@H]1C(F)F  9